# Conformers, computed (gas phase, atoms numbered as in the SMILES, hydrogens last, machine-learned potential, ±0.004 eV)

## C1CC[C@@H]2CCCO[C@@H]2[C@@H]2CCC[C@@H]2C1

conformer	shape	relative energy (eV)
1	C3 on C4 axial; C10 on C9 equatorial	0.000
2	C3 on C4 equatorial; C10 on C9 axial	0.082
3	differs in other angles	0.094
4	C3 on C4 axial; C10 on C9 equatorial	0.107
5	differs in other angles	0.210

## C1CC[C@@H]2CCCO[C@H]2[C@@H]2CCC[C@H]2C1

conformer	shape	relative energy (eV)
1	C3 on C4 equatorial; C10 on C9 equatorial	0.000
2	C3 on C4 equatorial; C10 on C9 equatorial	0.097
3	differs in other angles	0.219
4	differs in other angles	0.267

## C1CC[C@@H]2CCCO[C@@H]2CNC1

conformer	shape	relative energy (eV)
1	differs in other angles	0.000
2	differs in other angles	0.034
3	differs in other angles	0.043
4	differs in other angles	0.233

## C1CC[C@@H]2CCCO[C@H]2CNC1

conformer	shape	relative energy (eV)
1	C3 on C4 equatorial; C10 on C9 equatorial	0.000
2	C3 on C4 equatorial; C10 on C9 equatorial	0.058
3	differs in other angles	0.266
4	differs in other angles	0.269

## C1CC[C@@H]2CCCO[C@@H]2NC1

conformer	shape	relative energy (eV)
1	C3 on C4 axial; N10 on C9 equatorial	0.000
2	C3 on C4 equatorial; N10 on C9 axial	0.034
3	differs in other angles	0.153
4	differs in other angles	0.161
5	differs in other angles	0.252

## C1CC[C@@H]2CCCOC[C@@H]2CC1

conformer	shape	relative energy (eV)
1	differs in other angles	0.000
2	differs in other angles	0.045
3	differs in other angles	0.107
4	differs in other angles	0.153
5	differs in other angles	0.168